# Geometry and vibrations of C=C[C@@H]1[C@H]2NCC[C@@H]2CCC[C@@H]1C(=O)CC(C)C, C16H27NO, computed (isolated molecules, Å, at the energy minimum)

Harmonic vibrations (cm^-1): 16, 39, 48, 80, 87, 110, 115, 136, 160, 176, 209, 229, 230, 260, 280, 290, 300, 325, 342, 353, 378, 396, 416, 447, 468, 475, 536, 584, 613, 671, 697, 730, 780, 834, 850, 852, 866, 886, 896, 898, 931, 933, 941, 957, 967, 977, 981, 998, 1023, 1024, 1037, 1051, 1064, 1080, 1093, 1102, 1120, 1137, 1149, 1160, 1166, 1185, 1192, 1208, 1232, 1240, 1255, 1258, 1265, 1284, 1304, 1308, 1315, 1325, 1326, 1329, 1339, 1344, 1352, 1372, 1390, 1394, 1399, 1400, 1404, 1404, 1410, 1420, 1445, 1448, 1464, 1490, 1495, 1497, 1498, 1500, 1503, 1511, 1521, 1525, 1686, 1763, 2920, 2959, 3009, 3010, 3013, 3020, 3023, 3025, 3035, 3044, 3046, 3051, 3059, 3059, 3064, 3070, 3093, 3093, 3095, 3100, 3108, 3115, 3132, 3135, 3143, 3232, 3529
Zero-point energy: 256.1 kcal/mol
Entropy at 298.15 K (vibrations below 60 cm^-1 counted as 60): 578.4 J/(mol K)
Rotational constants (GHz): 0.733, 0.238, 0.205

45
C=C[C@@H]1[C@H]2NCC[C@@H]2CCC[C@@H]1C(=O)CC(C)C
C -1.224 2.719 0.225
C -0.604 1.700 0.820
C -0.716 0.269 0.378
C -1.585 -0.494 1.377
N -2.993 -0.141 1.215
C -3.702 -1.109 2.044
C -3.030 -2.425 1.647
C -1.585 -2.026 1.258
C -0.527 -2.666 2.150
C 0.917 -2.411 1.725
C 1.305 -0.953 1.468
C 0.678 -0.390 0.189
C 1.592 0.615 -0.501
O 2.498 1.163 0.090
C 1.274 0.919 -1.949
C 2.200 1.928 -2.613
C 3.585 1.339 -2.851
C 1.592 2.409 -3.925
H -1.849 2.559 -0.646
H -1.125 3.731 0.590
H 0.020 1.888 1.688
H -1.247 0.243 -0.577
H -1.239 -0.249 2.395
H -3.167 0.815 1.499
H -4.770 -1.092 1.837
H -3.555 -0.924 3.117
H -3.043 -3.151 2.460
H -3.545 -2.864 0.796
H -1.402 -2.306 0.217
H -0.692 -3.746 2.184
H -0.680 -2.299 3.170
H 1.123 -2.979 0.813
H 1.577 -2.820 2.493
H 1.058 -0.328 2.329
H 2.388 -0.894 1.365
H 0.541 -1.218 -0.514
H 0.240 1.278 -1.977
H 1.274 -0.026 -2.504
H 2.300 2.779 -1.936
H 4.243 2.075 -3.313
H 4.041 1.013 -1.918
H 3.521 0.482 -3.526
H 2.237 3.144 -4.407
H 1.463 1.575 -4.618
H 0.615 2.868 -3.766